Geometry (computed, gas phase, Å, at the energy minimum)

32
C11H17NO3
C 0.8852 1.7061 -0.3515
H -4.8073 -2.0638 0.6516
H -3.2637 0.5458 2.5823
H 2.0246 -2.2865 -0.5019
H 0.2403 2.6227 -2.7541
H 1.9121 3.0704 -3.1494
C -1.2357 0.1847 1.9797
C -3.1490 -0.9739 1.0703
H 0.7292 2.2673 0.5699
N -4.5329 -1.1517 0.9761
O 1.5934 -0.3634 -1.1858
O 2.9987 0.7842 0.2641
H 1.4776 1.3562 -2.9279
H -5.0353 -0.8999 1.8110
C 1.1201 -0.2645 1.2188
C 1.6715 0.4410 -0.0199
H -0.0828 1.4439 -0.7803
C 1.2917 2.3749 -2.5912
H -0.2656 -2.0504 -0.3496
C 2.4101 -1.5207 -1.1794
O 1.6294 2.5372 -1.2223
H 2.3913 -1.9117 -2.1929
H 1.3483 0.3725 2.0726
C -2.2807 -1.6991 0.2518
H 3.4342 -1.2803 -0.8987
H -2.6833 -2.4378 -0.4299
C -2.6084 -0.0266 1.9382
H 1.6834 -1.1877 1.3608
C -0.9116 -1.4792 0.3021
H 3.2135 1.5005 -0.3479
H -0.8385 0.9209 2.6674
C -0.3599 -0.5312 1.1658
SMILES: COC[C@@](O)(Cc1ccc(N)cc1)OC

29
C12H13NO3
H 3.8163 -2.4694 -1.0429
O -1.5040 2.2105 1.1639
H 1.8513 -1.6969 0.2582
H 4.1226 -1.7144 -3.3857
C -1.6613 0.1755 2.3889
N -1.0316 -0.5488 5.7107
C 1.0768 -0.5101 -1.3398
C 3.0995 -1.7999 -1.4963
O -0.8587 1.7668 -1.5411
C 2.3426 -0.5156 -3.3769
C 2.0054 -1.3714 -0.7605
H 0.5530 0.6375 -3.0847
C -2.2150 0.3442 -0.1230
H -3.0980 0.8510 -0.5100
H -0.9737 -0.6408 2.1556
H -2.6301 -0.2902 2.5840
H -2.4462 -0.7044 0.0513
C -1.7785 1.0259 1.1543
H -0.8972 2.3186 -0.7478
C -1.0993 0.4568 -1.1562
O 0.0223 -0.1503 -0.5370
H -1.3490 -0.0967 -2.0622
H -1.8591 1.8061 3.7907
C -1.0898 0.1387 4.7832
H -0.2046 1.4140 3.3856
C -1.1809 0.9786 3.5906
C 3.2717 -1.3776 -2.8120
H 2.4729 -0.1702 -4.3927
C 1.2425 -0.0675 -2.6480
SMILES: N#CCCC(=O)C[C@@H](O)Oc1ccccc1

21
C5H13NO2
H -0.9867 -0.5328 -3.0644
H -1.9863 -0.2853 -0.9608
C -0.7613 -0.9746 0.3453
H -1.1569 0.3644 1.9677
H -0.5379 1.1640 0.5177
O -2.0728 -0.8462 -0.1752
H -0.6173 1.0448 -2.9796
H -0.0602 -2.1585 -1.2806
C 1.2074 1.2731 2.4657
C 0.2722 -1.2701 -0.7375
H 0.8347 0.7559 -1.1774
C -0.4344 0.2724 1.1500
C 0.5046 -0.1312 -1.7177
H -0.7850 -1.8227 1.0311
H 1.3127 -0.4043 -2.4030
H 0.5396 1.3363 3.3300
H 2.2279 1.1342 2.8106
H 1.2198 -1.5143 -0.2571
H 1.1412 2.2115 1.9055
O 0.8804 0.1725 1.6513
N -0.7417 0.2108 -2.4218
SMILES: COC[C@@H](O)CCN

26
C10H12O4
H 1.9567 -6.1723 -1.6187
C -0.3392 3.0675 -0.1163
H -0.1567 3.2603 -1.1642
H 0.5322 -1.6868 -1.6489
O -0.8748 4.1785 1.9301
C 0.9913 -6.3790 -1.1621
C -0.6488 4.2208 0.7446
H 1.0109 -7.3367 -0.6559
C -0.2923 1.8283 0.4000
H -0.4866 1.7124 1.4607
C 0.3595 -2.9906 -0.0233
H -0.1580 -0.7043 1.2293
C 0.3301 -1.7800 -0.5892
O 0.6481 -4.0875 -0.7994
O -0.6504 5.3629 0.0325
C 0.0383 -0.5886 0.1685
H -0.9059 7.3587 0.0976
H 0.1942 0.7716 -1.4312
H -1.9250 6.4550 1.2535
C -0.0003 0.6469 -0.3713
C 0.6618 -5.3036 -0.1768
H -0.1991 6.6649 1.5839
H 0.2458 -6.3862 -1.9544
O 0.4364 -5.4514 0.9909
H 0.1724 -3.1950 1.0200
C -0.9405 6.5341 0.8001
SMILES: COC(=O)/C=C/C=C/C=C/OC(C)=O

26
C10H12O4
O -1.8680 2.9652 -0.8517
H -3.9367 5.1583 0.4227
H -1.3803 3.3070 -2.8443
H -0.6625 0.9161 0.0040
H -3.8920 3.4022 0.7222
C 0.6561 -0.3804 -0.9944
C -3.3047 4.2789 0.4573
O -2.8191 4.7546 -1.8538
H 0.1064 1.3749 -2.9803
H 0.3770 -1.0311 1.0611
C 0.8813 -1.2566 0.1278
C 2.9190 -5.0684 2.1417
C -1.2002 2.6465 -2.0117
H 3.3575 -4.5149 2.9679
C -0.3948 1.5784 -2.0441
C -0.1562 0.6946 -0.9278
C 1.8533 -3.1796 1.2814
C 1.6787 -2.3367 0.0867
H 2.2126 -2.6221 -0.8088
H 3.6024 -5.8294 1.7836
O 2.6922 -4.2012 1.0274
H -2.5311 4.3992 1.2127
O 1.3293 -3.0026 2.3549
C -2.6698 4.0717 -0.8809
H 1.9839 -5.5140 2.4706
H 1.1655 -0.6108 -1.9241
SMILES: COC(=O)/C=C/C=C/C=C\OC(C)=O

26
C10H12O4
C 0.9963 -1.4140 2.2746
O 0.4622 -1.0029 3.4744
H 0.4454 -0.0086 5.8794
O 0.5208 0.0111 -4.0642
H 0.6363 1.5128 -6.1807
O 1.7014 -2.5292 4.5916
H -0.9779 2.0502 -6.7250
C 0.8953 -1.6432 4.6015
H 0.3940 -0.2118 -1.5533
C -0.3649 0.2405 1.0730
H -1.5240 1.6500 0.0493
H -1.5252 2.0111 -2.4050
H 0.5607 -1.5899 6.6924
O -0.8693 1.6367 -4.7577
C -0.7923 1.2194 -2.4751
H -0.6686 0.3298 -6.3573
C -0.7873 0.8622 -0.0505
H 1.0661 -1.1965 0.2303
H -0.8601 -1.1709 5.7008
C -0.3402 0.5676 -1.3913
H -0.7834 0.5601 2.0179
C -0.2934 0.8677 -3.8159
C 0.2180 -1.0701 5.8057
H 1.7182 -2.2117 2.3415
C 0.6077 -0.8280 1.1357
C -0.4358 1.3577 -6.0920
SMILES: COC(=O)/C=C/C=C\C=C/OC(C)=O